Conformers (computed, isolated molecules, atoms numbered as in the SMILES, hydrogens last, from a machine-learned potential, ±0.1 kcal/mol)

C=C/C=C/C[N+](=O)[O-]

conformer	shape	energy above the lowest (kcal/mol)
1	C1-C2-C3-C4 180°; C3-C4-C5-N6 115°; C4-C5-N6-O7 -111°	0.00
2	C1-C2-C3-C4 -180°; C3-C4-C5-N6 0°; C4-C5-N6-O7 89°	1.21
3	C1-C2-C3-C4 33°; C3-C4-C5-N6 -119°; C4-C5-N6-O7 -64°	2.85
4	C1-C2-C3-C4 -33°; C3-C4-C5-N6 -116°; C4-C5-N6-O7 -65°	2.92
5	C1-C2-C3-C4 -37°; C3-C4-C5-N6 -4°; C4-C5-N6-O7 -90°	4.14

C=C/C=C\C[N+](=O)[O-]

conformer	shape	energy above the lowest (kcal/mol)
1	C1-C2-C3-C4 178°; C3-C4-C5-N6 112°; C4-C5-N6-O7 -111°	0.00
2	C1-C2-C3-C4 -46°; C3-C4-C5-N6 110°; C4-C5-N6-O7 -98°	1.74
3	C1-C2-C3-C4 -42°; C3-C4-C5-N6 -139°; C4-C5-N6-O7 -60°	2.48

C=C/C=C\Cc1ccc(Cl)cc1

conformer	shape	energy above the lowest (kcal/mol)
1	C1-C2-C3-C4 -179°; C3-C4-C5-C6 112°; C4-C5-C6-C7 -52°	0.00
2	C1-C2-C3-C4 -179°; C3-C4-C5-C6 108°; C4-C5-C6-C7 -58°	0.01
3	C1-C2-C3-C4 -40°; C3-C4-C5-C6 105°; C4-C5-C6-C7 -26°	2.62
4	C1-C2-C3-C4 -40°; C3-C4-C5-C6 -135°; C4-C5-C6-C7 -104°	3.03
5	C1-C2-C3-C4 49°; C3-C4-C5-C6 -114°; C4-C5-C6-C7 -65°	3.61